# Bonds broken and formed, computed (gas phase, 298.15 K, bond dissociation enthalpies in kcal/mol, machine-learned potential, ±0.5 kcal/mol)

CSC1(N)NCOC1C + hydrogen chloride (Cl) -> CSC1(N)NCOC1CCl + hydrogen ([H][H]); broken C-H in CSC1(N)NCOC1C 102.1, Cl-H in hydrogen chloride (Cl) 103.0; formed C-Cl in CSC1(N)NCOC1CCl 84.9, H-H in hydrogen ([H][H]) 104.1; ΔH 205.1 - 189.0 = 16.1 kcal/mol

CSC1CCCCSC1 + hydrogen chloride (Cl) -> CSC1(Cl)CCCCSC1 + hydrogen ([H][H]); broken C-H in CSC1CCCCSC1 90.3, Cl-H in hydrogen chloride (Cl) 103.0; formed C-Cl in CSC1(Cl)CCCCSC1 76.3, H-H in hydrogen ([H][H]) 104.1; ΔH 193.3 - 180.4 = 12.9 kcal/mol